**Computed effects of one substituent (gas phase, 298.15 K, ±2 kJ/mol)**

Bond dissociation enthalpy

substituent: molecule | product | bond dissociation enthalpy (kJ/mol)
dimethylamino: CC(=O)c1cccc2ccc(N(C)C)cc12 | CC(=O)c1cccc2c[c]c(N(C)C)cc12 + [H] | 463.6
tert-butyl: CC(=O)c1cccc2ccc(C(C)(C)C)cc12 | CC(=O)c1cccc2c[c]c(C(C)(C)C)cc12 + [H] | 465.8
isopropyl: CC(=O)c1cccc2ccc(C(C)C)cc12 | CC(=O)c1cccc2c[c]c(C(C)C)cc12 + [H] | 468.6
cyclopropyl: CC(=O)c1cccc2ccc(C3CC3)cc12 | CC(=O)c1cccc2c[c]c(C3CC3)cc12 + [H] | 468.8
vinyl: C=Cc1ccc2cccc(C(C)=O)c2c1 | C=Cc1[c]cc2cccc(C(C)=O)c2c1 + [H] | 469.4
ethyl: CCc1ccc2cccc(C(C)=O)c2c1 | CCc1[c]cc2cccc(C(C)=O)c2c1 + [H] | 470.8
methyl: CC(=O)c1cccc2ccc(C)cc12 | CC(=O)c1cccc2c[c]c(C)cc12 + [H] | 470.9
aminomethyl: CC(=O)c1cccc2ccc(CN)cc12 | CC(=O)c1cccc2c[c]c(CN)cc12 + [H] | 471.6
H: 1-acetylnaphthalene (CC(=O)c1cccc2ccccc12) | CC(=O)c1cccc2c[c]ccc12 + [H] | 471.9
amino: CC(=O)c1cccc2ccc(N)cc12 | CC(=O)c1cccc2c[c]c(N)cc12 + [H] | 473.3
acetamido: CC(=O)Nc1ccc2cccc(C(C)=O)c2c1 | CC(=O)Nc1[c]cc2cccc(C(C)=O)c2c1 + [H] | 474.1
carbamoyl: CC(=O)c1cccc2ccc(C(N)=O)cc12 | CC(=O)c1cccc2c[c]c(C(N)=O)cc12 + [H] | 474.3
mercapto: CC(=O)c1cccc2ccc(S)cc12 | CC(=O)c1cccc2c[c]c(S)cc12 + [H] | 474.4
methylthio: CSc1ccc2cccc(C(C)=O)c2c1 | CSc1[c]cc2cccc(C(C)=O)c2c1 + [H] | 474.5
hydroxymethyl: CC(=O)c1cccc2ccc(CO)cc12 | CC(=O)c1cccc2c[c]c(CO)cc12 + [H] | 474.9
ethynyl: C#Cc1ccc2cccc(C(C)=O)c2c1 | C#Cc1[c]cc2cccc(C(C)=O)c2c1 + [H] | 477.1
acetyl: CC(=O)c1ccc2cccc(C(C)=O)c2c1 | CC(=O)c1[c]cc2cccc(C(C)=O)c2c1 + [H] | 477.2
acetoxy: CC(=O)Oc1ccc2cccc(C(C)=O)c2c1 | CC(=O)Oc1[c]cc2cccc(C(C)=O)c2c1 + [H] | 477.4
bromo: CC(=O)c1cccc2ccc(Br)cc12 | CC(=O)c1cccc2c[c]c(Br)cc12 + [H] | 477.7
trifluoromethyl: CC(=O)c1cccc2ccc(C(F)(F)F)cc12 | CC(=O)c1cccc2c[c]c(C(F)(F)F)cc12 + [H] | 478.1
methoxycarbonyl: COC(=O)c1ccc2cccc(C(C)=O)c2c1 | COC(=O)c1[c]cc2cccc(C(C)=O)c2c1 + [H] | 479.1
chloro: CC(=O)c1cccc2ccc(Cl)cc12 | CC(=O)c1cccc2c[c]c(Cl)cc12 + [H] | 479.3
carboxy: CC(=O)c1cccc2ccc(C(=O)O)cc12 | CC(=O)c1cccc2c[c]c(C(=O)O)cc12 + [H] | 479.6
cyano: CC(=O)c1cccc2ccc(C#N)cc12 | CC(=O)c1cccc2c[c]c(C#N)cc12 + [H] | 479.8
methoxy: COc1ccc2cccc(C(C)=O)c2c1 | COc1[c]cc2cccc(C(C)=O)c2c1 + [H] | 479.8
hydroxy: CC(=O)c1cccc2ccc(O)cc12 | CC(=O)c1cccc2c[c]c(O)cc12 + [H] | 480.4
methylsulfonyl: CC(=O)c1cccc2ccc(S(C)(=O)=O)cc12 | CC(=O)c1cccc2c[c]c(S(C)(=O)=O)cc12 + [H] | 480.4
formyl: CC(=O)c1cccc2ccc(C=O)cc12 | CC(=O)c1cccc2c[c]c(C=O)cc12 + [H] | 481.8
fluoro: CC(=O)c1cccc2ccc(F)cc12 | CC(=O)c1cccc2c[c]c(F)cc12 + [H] | 481.9
nitro: CC(=O)c1cccc2ccc([N+](=O)[O-])cc12 | CC(=O)c1cccc2c[c]c([N+](=O)[O-])cc12 + [H] | 483.6

Deprotonation enthalpy

substituent: molecule | product | deprotonation enthalpy (kJ/mol)
trifluoromethoxy: CN(C)CC(=O)CC(O)OC(F)(F)F | CN(C)[CH-]C(=O)CC(O)OC(F)(F)F | 1447.0
4-chlorophenyl: CN(C)CC(=O)CC(O)c1ccc(Cl)cc1 | CN(C)[CH-]C(=O)CC(O)c1ccc(Cl)cc1 | 1454.7
hydroxy: CN(C)CC(=O)CC(O)O | CN(C)[CH-]C(=O)CC(O)O | 1462.3
methylthio: CSC(O)CC(=O)CN(C)C | CSC(O)CC(=O)[CH-]N(C)C | 1470.7
aminomethyl: CN(C)CC(=O)CC(O)CN | CN(C)[CH-]C(=O)CC(O)CN | 1475.6
methyl: CC(O)CC(=O)CN(C)C | CC(O)CC(=O)[CH-]N(C)C | 1479.7
H: CN(C)CC(=O)CCO | CN(C)[CH-]C(=O)CCO | 1481.3

Proton affinity

substituent: molecule | product | proton affinity (kJ/mol)
nitro: CCNC(=O)c1cccc([N+](=O)[O-])c1 | CCNC(=[OH+])c1cccc([N+](=O)[O-])c1 | 879.6
cyano: CCNC(=O)c1cccc(C#N)c1 | CCNC(=[OH+])c1cccc(C#N)c1 | 880.1
trifluoromethyl: CCNC(=O)c1cccc(C(F)(F)F)c1 | CCNC(=[OH+])c1cccc(C(F)(F)F)c1 | 891.0
methylsulfonyl: CCNC(=O)c1cccc(S(C)(=O)=O)c1 | CCNC(=[OH+])c1cccc(S(C)(=O)=O)c1 | 891.9
formyl: CCNC(=O)c1cccc(C=O)c1 | CCNC(=[OH+])c1cccc(C=O)c1 | 898.6
fluoro: CCNC(=O)c1cccc(F)c1 | CCNC(=[OH+])c1cccc(F)c1 | 901.1
chloro: CCNC(=O)c1cccc(Cl)c1 | CCNC(=[OH+])c1cccc(Cl)c1 | 901.8
bromo: CCNC(=O)c1cccc(Br)c1 | CCNC(=[OH+])c1cccc(Br)c1 | 902.7
carboxy: CCNC(=O)c1cccc(C(=O)O)c1 | CCNC(=[OH+])c1cccc(C(=O)O)c1 | 903.6
acetyl: CCNC(=O)c1cccc(C(C)=O)c1 | CCNC(=[OH+])c1cccc(C(C)=O)c1 | 908.5
ethynyl: C#Cc1cccc(C(=O)NCC)c1 | C#Cc1cccc(C(=[OH+])NCC)c1 | 910.4
methoxycarbonyl: CCNC(=O)c1cccc(C(=O)OC)c1 | CCNC(=[OH+])c1cccc(C(=O)OC)c1 | 911.0
carbamoyl: CCNC(=O)c1cccc(C(N)=O)c1 | CCNC(=[OH+])c1cccc(C(N)=O)c1 | 911.5
mercapto: CCNC(=O)c1cccc(S)c1 | CCNC(=[OH+])c1cccc(S)c1 | 911.9
H: CCNC(=O)c1ccccc1 | CCNC(=[OH+])c1ccccc1 | 916.2
hydroxy: CCNC(=O)c1cccc(O)c1 | CCNC(=[OH+])c1cccc(O)c1 | 917.5
vinyl: C=Cc1cccc(C(=O)NCC)c1 | C=Cc1cccc(C(=[OH+])NCC)c1 | 918.4
methylthio: CCNC(=O)c1cccc(SC)c1 | CCNC(=[OH+])c1cccc(SC)c1 | 919.9
acetoxy: CCNC(=O)c1cccc(OC(C)=O)c1 | CCNC(=[OH+])c1cccc(OC(C)=O)c1 | 920.5
methyl: CCNC(=O)c1cccc(C)c1 | CCNC(=[OH+])c1cccc(C)c1 | 923.2
methoxy: CCNC(=O)c1cccc(OC)c1 | CCNC(=[OH+])c1cccc(OC)c1 | 923.2
phenyl: CCNC(=O)c1cccc(-c2ccccc2)c1 | CCNC(=[OH+])c1cccc(-c2ccccc2)c1 | 923.3
ethyl: CCNC(=O)c1cccc(CC)c1 | CCNC(=[OH+])c1cccc(CC)c1 | 924.5
isopropyl: CCNC(=O)c1cccc(C(C)C)c1 | CCNC(=[OH+])c1cccc(C(C)C)c1 | 925.2
tert-butyl: CCNC(=O)c1cccc(C(C)(C)C)c1 | CCNC(=[OH+])c1cccc(C(C)(C)C)c1 | 926.6
cyclopropyl: CCNC(=O)c1cccc(C2CC2)c1 | CCNC(=[OH+])c1cccc(C2CC2)c1 | 926.9
amino: CCNC(=O)c1cccc(N)c1 | CCNC(=[OH+])c1cccc(N)c1 | 928.5
hydroxymethyl: CCNC(=O)c1cccc(CO)c1 | CCNC(=[OH+])c1cccc(CO)c1 | 929.1
benzyl: CCNC(=O)c1cccc(Cc2ccccc2)c1 | CCNC(=[OH+])c1cccc(Cc2ccccc2)c1 | 931.0
aminomethyl: CCNC(=O)c1cccc(CN)c1 | CCNC(=[OH+])c1cccc(CN)c1 | 932.2
acetamido: CCNC(=O)c1cccc(NC(C)=O)c1 | CCNC(=[OH+])c1cccc(NC(C)=O)c1 | 932.4
dimethylamino: CCNC(=O)c1cccc(N(C)C)c1 | CCNC(=[OH+])c1cccc(N(C)C)c1 | 939.6